Calculated forces (±0.009 eV/Å), one bond to hydrogen stretched or pressed. Atoms in the order of the SMILES, hydrogens last

molecule,bond,relaxed length (Å),length (Å),"force on H, away from its neighbour (eV/Å)",energy above the relaxed shape (eV)
CC(=O)/C=C\[C@H](C=O)c1ccc(Cl)cc1,C1–H18,1.091,1.309,-3.945,0.526
C=C[C@H](N/C=C/OC)C(F)F,C1–H12,1.083,1.191,-2.770,0.167
C#C[C@H]1C[C@@H]1/C=C/C(=O)OC,C7–H18,1.081,0.994,3.886,0.153
O=C(/C=C\C1CC1)OCF,C4–H12,1.086,1.412,-4.583,1.009